Bond lengths and angles (computed, gas phase, atoms numbered as in the SMILES, hydrogens last):

CS[C@H]1C[C@H](C#N)C(=O)O1:

bond	length (Å)
C1-S2	1.801
S2-C3	1.800
C3-C4	1.527
C4-C5	1.528
C5-C6	1.456
C6#N7	1.155
C5-C8	1.533
C8=O9	1.189
C8-O10	1.357
O10-C3	1.436

angle	value (degrees)
C1-S2-C3	98.8
S2-C3-C4	109.7
S2-C3-O10	111.6
C4-C3-O10	105.2
C3-C4-C5	101.3
C4-C5-C6	114.7
C4-C5-C8	103.0
C6-C5-C8	112.6
C5-C6-N7	177.7
C5-C8-O9	128.1
C5-C8-O10	108.5
O9-C8-O10	123.4
C8-O10-C3	111.0

O=C([C@H]1C[C@H]2CSCN[C@@H]2C1)C1(S)CCCC1:

bond	length (Å)
O1=C2	1.213
C2-C3	1.515
C3-C4	1.547
C4-C5	1.524
C5-C6	1.515
C6-S7	1.816
S7-C8	1.830
C8-N9	1.445
N9-C10	1.451
C10-C11	1.521
C2-C12	1.518
C12-S13	1.833
C12-C14	1.525
C14-C15	1.533
C15-C16	1.548
C16-C17	1.538
C11-C3	1.559
C17-C12	1.536
C10-C5	1.529

angle	value (degrees)
O1-C2-C3	121.3
O1-C2-C12	120.7
C3-C2-C12	118.0
C2-C3-C4	112.2
C2-C3-C11	109.4
C4-C3-C11	105.5
C3-C4-C5	104.4
C4-C5-C6	116.8
C4-C5-C10	101.4
C6-C5-C10	111.9
C5-C6-S7	110.3
C6-S7-C8	97.5
S7-C8-N9	115.7
C8-N9-C10	111.0

O=C([C@H]1C[C@@H]2CSCN[C@H]2C1)C1(S)CCCC1:

bond	length (Å)
O1=C2	1.213
C2-C3	1.515
C3-C4	1.563
C4-C5	1.525
C5-C6	1.515
C6-S7	1.816
S7-C8	1.831
C8-N9	1.444
N9-C10	1.451
C10-C11	1.520
C2-C12	1.519
C12-S13	1.832
C12-C14	1.555
C14-C15	1.542
C15-C16	1.529
C16-C17	1.523
C11-C3	1.546
C17-C12	1.529
C10-C5	1.529

angle	value (degrees)
O1-C2-C3	121.0
O1-C2-C12	120.9
C3-C2-C12	118.1
C2-C3-C4	109.7
C2-C3-C11	111.6
C4-C3-C11	105.4
C3-C4-C5	104.5
C4-C5-C6	116.7
C4-C5-C10	101.9
C6-C5-C10	112.2
C5-C6-S7	110.3
C6-S7-C8	97.5
S7-C8-N9	115.8
C8-N9-C10	111.2

O=C([C@H]1C[C@@H]2CSCN[C@@H]2C1)C1(S)CCCC1:

bond	length (Å)
O1=C2	1.213
C2-C3	1.515
C3-C4	1.555
C4-C5	1.532
C5-C6	1.523
C6-S7	1.808
S7-C8	1.804
C8-N9	1.448
N9-C10	1.460
C10-C11	1.521
C2-C12	1.528
C12-S13	1.827
C12-C14	1.557
C14-C15	1.533
C15-C16	1.526
C16-C17	1.526
C11-C3	1.542
C17-C12	1.535
C10-C5	1.531

angle	value (degrees)
O1-C2-C3	120.8
O1-C2-C12	121.5
C3-C2-C12	117.7
C2-C3-C4	110.7
C2-C3-C11	111.3
C4-C3-C11	105.1
C3-C4-C5	105.4
C4-C5-C6	115.6
C4-C5-C10	103.6
C6-C5-C10	115.2
C5-C6-S7	113.2
C6-S7-C8	95.6
S7-C8-N9	110.8
C8-N9-C10	112.9

FCCCc1ccc(C(F)(F)F)cc1:

bond	length (Å)
F1-C2	1.393
C2-C3	1.508
C3-C4	1.532
C4-C5	1.504
C5:C6	1.394
C6:C7	1.390
C7:C8	1.389
C8-C9	1.498
C9-F10	1.337
C9-F11	1.343
C9-F12	1.338
C8:C13	1.391
C13:C14	1.388
C14:C5	1.396

angle	value (degrees)
F1-C2-C3	109.6
C2-C3-C4	113.0
C3-C4-C5	112.4
C4-C5-C6	120.9
C4-C5-C14	120.5
C6-C5-C14	118.6
C5-C6-C7	120.9
C6-C7-C8	119.7
C7-C8-C9	119.9
C7-C8-C13	120.3
C9-C8-C13	119.8
C8-C9-F10	112.1
C8-C9-F11	111.6
C8-C9-F12	112.0